## Calculated bonds broken and formed (isolated molecules, 298.15 K, bond dissociation enthalpies in kJ/mol, machine-learned potential, ±2 kJ/mol)

C#CN1CCC(C(=O)O)CC1=O + hydrogen fluoride (F) → O=C(O)F + C#CN1CCCCC1=O; broken C-C in C#CN1CCC(C(=O)O)CC1=O 377.2, F-H in hydrogen fluoride (F) 570.3; formed C-F in O=C(O)F 508.9, C-H in C#CN1CCCCC1=O 412.9; ΔH 947.5 - 921.8 = 25.7 kJ/mol